Computed geometry of N=C(C[SiH3])OCC(F)F, C4H9F2NOSi (gas phase, Å, at the energy minimum):

Rotational constants (GHz): 2.376, 0.709, 0.615

18
C4H9F2NOSi
N 0.017 0.012 1.768
C -0.229 0.594 0.667
C 0.297 1.893 0.153
Si 1.704 1.647 -1.080
O -1.033 0.015 -0.255
C -1.600 -1.239 0.100
C -0.608 -2.361 -0.083
F -1.238 -3.527 0.217
F -0.223 -2.430 -1.383
H 0.626 0.585 2.341
H 0.659 2.496 0.984
H -0.504 2.438 -0.347
H 1.232 0.897 -2.254
H 2.794 0.904 -0.419
H 2.198 2.973 -1.495
H -1.941 -1.231 1.132
H -2.430 -1.397 -0.583
H 0.280 -2.270 0.536